Torsional energies of CC(=O)c1ccc(S(C)(=O)=O)[nH]1 (computed, gas phase, the rest relaxed at each angle, atoms numbered as in the SMILES, hydrogens last, from a machine-learned potential, ±0.1 kcal/mol)

| C6-C7-S8-C9 angle (degrees) | energy (kcal/mol) |
| --- | --- |
| -150 | 4.1 |
| -120 | 1.5 |
| -90 | 0.0 |
| -60 | 0.6 |
| -30 | 2.7 |
| 0 | 3.9 |
| 30 | 2.7 |
| 60 | 0.6 |
| 90 | 0.0 |
| 120 | 1.5 |
| 150 | 4.1 |
| 180 | 6.0 |